Geometry, calculated (isolated molecules, Å, at the energy minimum)

CC(=O)C[C@H](CN)CP(C)C, C8H18NOP:

Rotational constants (GHz): 0.912, 0.770, 0.517

29
CC(=O)C[C@H](CN)CP(C)C C8H18NOP
C -1.4032 -1.8451 1.1638
H -0.8485 -3.1578 2.6307
C 2.2210 -0.4447 -2.3970
H -2.2612 -1.5644 1.7768
C -0.4445 0.4609 1.5191
H -1.0705 0.3738 2.4139
H -1.6724 -0.1642 -0.1000
O -1.4525 2.1903 0.2127
C 0.2994 -0.9405 -0.4499
N -0.4109 -2.4573 2.0484
C -0.6178 1.8895 1.0408
H -1.1293 1.2725 -2.0901
C -0.2757 0.8108 -2.5836
H -1.7694 -2.5285 0.3883
H 1.1162 -1.3814 0.1311
H 0.0985 1.5061 -3.3346
H 3.0202 -0.8510 -1.7779
H -0.0282 -1.6888 -1.1805
P 1.0404 0.4930 -1.3477
H 0.5795 0.3062 1.8607
H 2.6710 0.2275 -3.1268
C -0.8570 -0.5891 0.4907
H 1.7298 -1.2633 -2.9263
H 0.2942 -2.9395 1.5073
H -0.5903 -0.1100 -3.0792
H 0.2612 2.8013 2.7697
H -0.0565 3.9186 1.4111
C 0.2673 2.9197 1.6859
H 1.2894 2.7556 1.3426

NNc1cncc(C(=O)NCOC(=O)C2CCCCCC2)c1, C15H22N4O3:

Rotational constants (GHz): 0.422, 0.170, 0.144

44
NNc1cncc(C(=O)NCOC(=O)C2CCCCCC2)c1 C15H22N4O3
C 0.8003 -1.4753 -3.5886
H 1.6040 1.6218 -2.1979
H -0.9485 -2.6794 -3.5502
H -2.5957 -1.0811 -3.2614
H 1.7562 -1.4755 1.1494
H -3.0911 1.6143 5.4840
H -2.9275 -0.3664 4.2563
H 0.0893 -0.0088 -0.7498
O 2.0018 -2.0861 -1.1298
H -0.3198 1.6702 -0.9244
C -0.5785 -1.8038 -3.0140
C -0.3781 1.3207 2.8175
O 2.9457 -0.0626 -0.9277
H -1.9365 3.1097 3.7448
C 1.7040 0.4585 1.8309
N -2.4295 2.2342 3.6953
H 0.6654 -1.1313 -4.6173
N 2.3045 -0.6428 1.2805
C -0.0579 -1.0491 2.9027
H -0.4905 -2.1031 -1.9678
C 0.4045 0.2148 2.5294
H 0.4497 1.2814 -3.4724
H 3.9358 -1.4101 0.2875
C 2.1918 -0.9759 -1.5691
H -1.3926 -0.1583 -4.1180
N -1.2256 -1.2381 3.5121
C -0.2250 0.7385 -1.4842
H -2.2005 -0.0343 -1.2050
C -1.9805 -0.1690 3.7725
N -3.4166 2.1662 4.6966
C -1.6017 0.3552 -2.0312
H 1.3946 -2.3886 -3.6352
H -0.0193 2.3045 2.5433
H 0.5315 -1.9412 2.7345
C 3.3932 -0.4746 0.3763
H 2.4823 -0.1620 -3.4702
H 4.0260 0.3341 0.7184
C 0.8717 0.8940 -2.5423
O 2.1911 1.5707 1.7598
C 1.6171 -0.4172 -2.8506
H -4.2366 1.7171 4.3137
C -1.6055 1.1404 3.4522
C -1.5904 -0.6668 -3.1704
H -2.1125 1.2553 -2.3801

CC(=O)O[C@H]1C[C@H](C2CC2)CCC1=O, C11H16O3:

Rotational constants (GHz): 1.281, 0.415, 0.359

30
CC(=O)O[C@H]1C[C@H](C2CC2)CCC1=O C11H16O3
C 1.2502 0.1769 -0.9896
H 1.8739 0.0745 -3.6585
C 0.8001 0.0492 -3.5380
C 0.6737 0.9088 0.2260
H -1.9416 2.0311 3.9236
H -0.1325 -2.2611 -0.5941
O -0.8583 0.8010 2.0493
H 1.0675 -2.9901 0.4790
O 0.0907 -1.6790 2.4108
H -0.8492 1.5417 -3.4264
H 2.6014 -1.0920 0.1031
C -2.0383 0.3819 2.5629
C -0.4298 0.0992 0.8930
C -2.2891 1.0024 3.9009
C 0.1283 1.3008 -3.0384
H 0.7577 2.1542 -2.8289
H 0.2759 -0.5543 -4.2626
H -1.2741 -0.0374 0.2146
C 0.2683 0.1099 -2.1357
H 1.4614 1.0839 0.9622
H 2.1274 -1.7394 -1.4608
O -2.7640 -0.3950 2.0012
H -3.3456 0.9422 4.1372
H -0.6414 -0.4493 -1.9573
C 0.0962 -1.2785 1.2717
H -1.7226 0.4364 4.6395
C 0.6753 -2.0454 0.1100
C 1.7589 -1.2086 -0.5825
H 2.1075 0.7571 -1.3443
H 0.2721 1.8788 -0.0678

COc1cccc(S(C)(=O)=O)c1Br, C8H9BrO3S:

Rotational constants (GHz): 0.813, 0.462, 0.316

22
COc1cccc(S(C)(=O)=O)c1Br C8H9BrO3S
C 0.6423 -0.3366 -0.1207
H -2.1107 -0.7082 -2.0743
C 1.7225 1.8206 2.3193
H -0.7916 -0.3060 -3.8525
C -0.1231 -0.5907 -1.2703
O 1.8219 -0.7368 2.8213
C -2.1349 -0.1713 -0.0037
H 0.9909 2.5941 2.1043
H -3.2126 -0.1128 0.0371
C -1.5124 -0.5087 -1.1994
H 0.5254 -1.3979 -4.3326
S 0.8663 0.3042 2.6047
C 0.0049 0.0010 1.0717
C -0.2005 -1.1743 -3.5591
H 2.2439 2.0353 3.2500
H 2.4287 1.6931 1.5049
H -0.8558 -2.0338 -3.4133
C -1.3857 0.0892 1.1307
Br 2.5108 -0.4696 -0.2884
H -1.8476 0.3487 2.0704
O -0.1396 0.5664 3.5916
O 0.5570 -0.9059 -2.3917